## Calculated isomers (gas phase, 298.15 K, ±1.3 kJ/mol)

### C9H19N

| isomer | relative enthalpy (kJ/mol) |
| --- | --- |
| CC[C@H]1CCC[C@@H]1N(C)C | 0 |
| CC[C@H]1CCC[C@H]1N(C)C | 2 |

### C14H19ClN2O5S

| isomer | relative enthalpy (kJ/mol) |
| --- | --- |
| CC(C)[C@H](C)[C@@]1(Sc2noc(Cl)c2C(=O)CC(=O)O)CNOC1 | 0 |
| CC(C)[C@H](C)[C@]1(Sc2noc(Cl)c2C(=O)CC(=O)O)CNOC1 | 4 |

### C11H14N4O4S

| isomer | relative enthalpy (kJ/mol) |
| --- | --- |
| O=C(O)[C@H]1CNC[C@H]2OCC[C@H](C(=O)c3nnsn3)[C@H]21 | 32 |
| O=C(O)[C@H]1CNC[C@@H]2OCC[C@H](C(=O)c3nnsn3)[C@@H]21 | 26 |
| O=C(O)[C@H]1CNC[C@@H]2OCC[C@H](C(=O)c3nnsn3)[C@H]21 | 0 |
| O=C(O)[C@H]1CNC[C@H]2OCC[C@H](C(=O)c3nnsn3)[C@@H]21 | 19 |